## Bond dissociation enthalpies of CC#CC1CCC1 (propynylcyclobutane) (calculated, gas phase, 298.15 K, ±1.8 kJ/mol)

{"bond": "C-C", "radicals_formed": "[C]#CC + [CH]1CCC1", "bond_dissociation_enthalpy_kj_per_mol": 524.5}
{"bond": "C-C", "radicals_formed": "[CH3] (methyl radical) + [C]#CC1CCC1", "bond_dissociation_enthalpy_kj_per_mol": 523.1}
{"bond": "C-H", "radicals_formed": "CC#CC1[CH]CC1 + [H] (hydrogen atom)", "bond_dissociation_enthalpy_kj_per_mol": 424.3}
{"bond": "C-H", "radicals_formed": "CC#CC1C[CH]C1 + [H] (hydrogen atom)", "bond_dissociation_enthalpy_kj_per_mol": 419.9}
{"bond": "C-H", "radicals_formed": "[CH2]C#CC1CCC1 + [H] (hydrogen atom)", "bond_dissociation_enthalpy_kj_per_mol": 378.9}
{"bond": "C-H", "radicals_formed": "CC#C[C]1CCC1 + [H] (hydrogen atom)", "bond_dissociation_enthalpy_kj_per_mol": 369.4}